Computed isomers of C12H18N6O5S (gas phase, 298.15 K, machine-learned potential, ±0.3 kcal/mol):

isomer	ΔH relative to the lowest isomer listed (kcal/mol)
CCO[C@]1(/C=N/O)[C@H](NC(C)=O)C[C@H](O)[C@H]1NC(=O)c1nnns1	0.0
CCO[C@]1(/C=N\O)[C@H](NC(C)=O)C[C@H](O)[C@H]1NC(=O)c1nnns1	0.5
CCO[C@]1(/C=N/O)[C@H](NC(C)=O)C[C@H](O)[C@@H]1NC(=O)c1nnns1	1.2
CCO[C@]1(/C=N/O)[C@@H](NC(C)=O)C[C@@H](O)[C@H]1NC(=O)c1nnns1	4.0